# Computed conformers of C=CCCC(O)(O)[SiH3] (isolated molecules, atoms numbered as in the SMILES, hydrogens last, ±0.4 kJ/mol)

{"conformer": "1", "shape": "C1-C2-C3-C4 -122°; C2-C3-C4-C5 69°; C3-C4-C5-O6 -66°; C4-C5-O6-H16 50°; C4-C5-O7-H17 -176°", "delta_e_kj_per_mol": 0.00}
{"conformer": "2", "shape": "C1-C2-C3-C4 -120°; C2-C3-C4-C5 -174°; C3-C4-C5-O6 62°; C4-C5-O6-H16 57°; C4-C5-O7-H17 -178°", "delta_e_kj_per_mol": 3.45}
{"conformer": "3", "shape": "C1-C2-C3-C4 -119°; C2-C3-C4-C5 -174°; C3-C4-C5-O6 60°; C4-C5-O6-H16 174°; C4-C5-O7-H17 -50°", "delta_e_kj_per_mol": 4.06}
{"conformer": "4", "shape": "C1-C2-C3-C4 -118°; C2-C3-C4-C5 180°; C3-C4-C5-O6 -178°; C4-C5-O6-H16 50°; C4-C5-O7-H17 -174°", "delta_e_kj_per_mol": 4.36}
{"conformer": "5", "shape": "C1-C2-C3-C4 117°; C2-C3-C4-C5 177°; C3-C4-C5-O6 60°; C4-C5-O6-H16 -55°; C4-C5-O7-H17 176°", "delta_e_kj_per_mol": 4.98}